Deprotonation enthalpies (computed, gas phase, 298.15 K, from a machine-learned potential, ±0.5 kcal/mol)

**C#CCCOC=CCC(C)=O**

{"ion_formed": "C#CCCOC=C[CH-]C(C)=O", "atom": "C", "deprotonation_enthalpy_kcal_per_mol": 355.1}
{"ion_formed": "C#CCCOC=CCC([CH2-])=O", "atom": "C", "deprotonation_enthalpy_kcal_per_mol": 364.2}
{"ion_formed": "[C-]#CCCOC=CCC(C)=O", "atom": "C", "deprotonation_enthalpy_kcal_per_mol": 372.1}

**O=CC1CCCC1O**

{"ion_formed": "O=C[C-]1CCCC1O", "atom": "C", "deprotonation_enthalpy_kcal_per_mol": 354.5}
{"ion_formed": "O=CC1CCCC1[O-]", "atom": "O", "deprotonation_enthalpy_kcal_per_mol": 364.5}